Conformers (computed, gas phase, atoms numbered as in the SMILES, hydrogens last, ±0.004 eV)

CN[C@H]1C[C@H](S)C[C@@H]2[C@H](CCN2/C=N\c2cnccn2)N1

| conformer | shape | ΔE (eV) |
| --- | --- | --- |
| 1 | C1-N2-C3-C4 68°; C4-C5-S6-H30 -60°; C11-N12-C13-N14 -17°; C13-N14-C15-C16 142° | 0.000 |
| 2 | C1-N2-C3-C4 163°; C4-C5-S6-H30 170°; C11-N12-C13-N14 -23°; C13-N14-C15-C16 -65° | 0.042 |
| 3 | C1-N2-C3-C4 162°; C4-C5-S6-H30 63°; C11-N12-C13-N14 -24°; C13-N14-C15-C16 -65° | 0.050 |
| 4 | C1-N2-C3-C4 64°; C4-C5-S6-H30 -60°; C11-N12-C13-N14 -23°; C13-N14-C15-C16 -65° | 0.075 |
| 5 | C1-N2-C3-C4 62°; C4-C5-S6-H30 -64°; C11-N12-C13-N14 -20°; C13-N14-C15-C16 -65° | 0.078 |

CN[C@H]1C[C@@H](S)C[C@H]2[C@H](CCN2/C=N\c2cnccn2)N1

| conformer | shape | ΔE (eV) |
| --- | --- | --- |
| 1 | C1-N2-C3-C4 176°; C4-C5-S6-H30 180°; C11-N12-C13-N14 180°; C13-N14-C15-C16 -143° | 0.000 |
| 2 | C1-N2-C3-C4 162°; C4-C5-S6-H30 177°; C11-N12-C13-N14 -171°; C13-N14-C15-C16 -151° | 0.012 |
| 3 | C1-N2-C3-C4 70°; C4-C5-S6-H30 54°; C11-N12-C13-N14 12°; C13-N14-C15-C16 -138° | 0.017 |
| 4 | C1-N2-C3-C4 -72°; C4-C5-S6-H30 -178°; C11-N12-C13-N14 -177°; C13-N14-C15-C16 -143° | 0.050 |
| 5 | C1-N2-C3-C4 165°; C4-C5-S6-H30 -159°; C11-N12-C13-N14 -173°; C13-N14-C15-C16 -141° | 0.067 |

COc1ccc2ccc(NC(C)=O)cc2n1

| conformer | shape | ΔE (eV) |
| --- | --- | --- |
| 1 | C1-O2-C3-C4 -180°; C8-C9-N10-C11 1°; C9-N10-C11-C12 178° | 0.000 |
| 2 | C1-O2-C3-C4 180°; C8-C9-N10-C11 -178°; C9-N10-C11-C12 178° | 0.014 |
| 3 | C1-O2-C3-C4 180°; C8-C9-N10-C11 -142°; C9-N10-C11-C12 0° | 0.097 |
| 4 | C1-O2-C3-C4 180°; C8-C9-N10-C11 0°; C9-N10-C11-C12 -1° | 0.168 |